Vibrations (calculated, gas phase, harmonic)

C[C@]1(Sc2cncnn2)CCCOCC1, C10H15N3OS

Frequencies (harmonic, cm-1): 23, 54, 94, 109, 154, 164, 200, 226, 261, 274, 292, 326, 342, 374, 387, 400, 435, 462, 497, 548, 563, 590, 638, 753, 769, 783, 842, 860, 888, 904, 919, 963, 987, 996, 1004, 1019, 1047, 1062, 1076, 1117, 1125, 1146, 1174, 1188, 1190, 1200, 1214, 1266, 1274, 1289, 1318, 1331, 1369, 1391, 1395, 1399, 1406, 1414, 1419, 1422, 1467, 1487, 1494, 1495, 1512, 1514, 1520, 1529, 1600, 2999, 3022, 3024, 3028, 3034, 3047, 3075, 3077, 3085, 3098, 3108, 3121, 3144, 3168, 3215
Zero-point energy: 156.1 kcal/mol
Entropy at 298.15 K (vibrations below 60 cm^-1 counted as 60): 488.2 J/(mol K)
Rotational constants (GHz): 1.201, 0.317, 0.308

CCCC(=O)O/N=C/C(F)(F)F, C6H8F3NO2

Frequencies (harmonic, cm-1): 22, 65, 66, 81, 101, 134, 163, 225, 250, 260, 295, 348, 419, 433, 530, 547, 590, 602, 633, 728, 753, 853, 886, 913, 940, 944, 1016, 1070, 1126, 1130, 1158, 1194, 1210, 1261, 1312, 1330, 1334, 1396, 1416, 1423, 1456, 1500, 1510, 1517, 1699, 1854, 3037, 3055, 3064, 3086, 3100, 3119, 3123, 3171
Zero-point energy: 90.7 kcal/mol
Entropy at 298.15 K (vibrations below 60 cm^-1 counted as 60): 472.7 J/(mol K)
Rotational constants (GHz): 1.719, 0.369, 0.323

CCCC(=O)O/N=C\C(F)(F)F, C6H8F3NO2

Frequencies (harmonic, cm-1): 18, 37, 47, 81, 112, 147, 170, 233, 278, 282, 300, 353, 457, 496, 516, 557, 569, 638, 666, 743, 815, 859, 868, 885, 903, 955, 987, 1074, 1095, 1111, 1156, 1207, 1218, 1258, 1297, 1306, 1351, 1381, 1404, 1423, 1467, 1493, 1509, 1518, 1698, 1863, 3039, 3049, 3058, 3092, 3102, 3118, 3127, 3219
Zero-point energy: 90.9 kcal/mol
Entropy at 298.15 K (vibrations below 60 cm^-1 counted as 60): 466.7 J/(mol K)
Rotational constants (GHz): 2.178, 0.405, 0.383

CC(=O)c1ccnc(Cc2cnncn2)c1, C11H10N4O

Frequencies (harmonic, cm-1): 13, 22, 38, 59, 138, 159, 173, 176, 236, 284, 357, 362, 376, 424, 461, 477, 482, 584, 602, 616, 669, 694, 735, 767, 818, 858, 882, 904, 909, 932, 952, 972, 987, 999, 1005, 1011, 1048, 1067, 1107, 1115, 1138, 1176, 1222, 1250, 1268, 1300, 1316, 1331, 1339, 1344, 1399, 1430, 1471, 1477, 1478, 1487, 1514, 1573, 1598, 1609, 1647, 1756, 3048, 3077, 3118, 3140, 3170, 3184, 3202, 3202, 3206, 3221
Zero-point energy: 124.6 kcal/mol
Entropy at 298.15 K (vibrations below 60 cm^-1 counted as 60): 490.1 J/(mol K)
Rotational constants (GHz): 1.071, 0.286, 0.254

O=C1[C@H](c2ccc(F)cc2)CC[C@H]1[C@H]1CO1, C13H13FO2

Frequencies (harmonic, cm-1): 27, 35, 71, 84, 114, 162, 193, 224, 249, 320, 344, 368, 391, 423, 432, 512, 534, 546, 576, 588, 645, 702, 717, 750, 796, 822, 827, 848, 877, 888, 920, 934, 956, 972, 976, 994, 1009, 1036, 1063, 1099, 1111, 1137, 1158, 1167, 1173, 1181, 1187, 1194, 1231, 1267, 1271, 1284, 1295, 1309, 1320, 1330, 1332, 1370, 1382, 1436, 1443, 1502, 1513, 1536, 1556, 1642, 1661, 1801, 2989, 3032, 3042, 3058, 3111, 3114, 3120, 3151, 3197, 3204, 3208, 3216, 3219
Zero-point energy: 146.5 kcal/mol
Entropy at 298.15 K (vibrations below 60 cm^-1 counted as 60): 486.0 J/(mol K)
Rotational constants (GHz): 1.724, 0.236, 0.218

O=C1[C@H](c2ccc(F)cc2)CC[C@H]1[C@@H]1CO1, C13H13FO2

Frequencies (harmonic, cm-1): 24, 32, 56, 85, 106, 171, 176, 230, 248, 275, 356, 391, 403, 422, 438, 488, 534, 545, 573, 581, 644, 719, 726, 771, 797, 826, 827, 845, 878, 881, 906, 926, 953, 967, 973, 995, 1024, 1035, 1062, 1102, 1104, 1115, 1164, 1169, 1174, 1179, 1183, 1194, 1224, 1267, 1275, 1286, 1303, 1306, 1322, 1324, 1335, 1363, 1383, 1437, 1451, 1497, 1509, 1533, 1556, 1644, 1662, 1798, 3012, 3042, 3042, 3053, 3112, 3118, 3119, 3128, 3181, 3186, 3216, 3217, 3233
Zero-point energy: 146.4 kcal/mol
Entropy at 298.15 K (vibrations below 60 cm^-1 counted as 60): 488.5 J/(mol K)
Rotational constants (GHz): 1.455, 0.249, 0.240